Computed conformers (isolated molecules, atoms numbered as in the SMILES, hydrogens last, ±0.4 kJ/mol)

NC(=O)n1ncnn1

conformer: shape | relative energy (kJ/mol)
1: H9-N1-C2-O3 0°; N1-C2-N4-N5 180° | 0.0
2: H9-N1-C2-O3 0°; N1-C2-N4-N5 0° | 1.5

O=C(O)[C@H](CB(O)O)OC(F)(F)F

1: O1-C2-O3-H14 -2°; O1-C2-C4-C5 83°; C2-C4-C5-B6 -69°; C4-C5-B6-O7 -160°; C5-B6-O7-H18 -178°; hydrogen bond O8-H···O1 1.94 Å | 0.0
2: O1-C2-O3-H14 -1°; O1-C2-C4-C5 -91°; C2-C4-C5-B6 178°; C4-C5-B6-O7 40°; C5-B6-O7-H18 0°; hydrogen bond O7-H···O9 2.13 Å | 9.5
3: O1-C2-O3-H14 -2°; O1-C2-C4-C5 -89°; C2-C4-C5-B6 173°; C4-C5-B6-O7 -36°; C5-B6-O7-H18 -179° | 11.5